Computed bonds broken and formed (isolated molecules, 298.15 K, bond dissociation enthalpies in kcal/mol, ±0.5 kcal/mol)

NCOCC1CC1 + N -> NN + COCC1CC1
Broken: N-C in NCOCC1CC1 87.7, N-H in N 107.2
Formed: N-N in NN 65.4, C-H in COCC1CC1 96.0
ΔH = 194.9 - 161.4 = 33.5 kcal/mol